Reaction enthalpies from bond strengths (calculated, gas phase, 298.15 K, bond dissociation enthalpies in kcal/mol, from a machine-learned potential, ±0.5 kcal/mol):

COCC(C)OS(=O)(=O)O + hydrogen bromide (Br) → COCC(C)Br + O=S(=O)(O)O
Broken: C-O in COCC(C)OS(=O)(=O)O 97.3, Br-H in hydrogen bromide (Br) 87.2
Formed: C-Br in COCC(C)Br 71.9, O-H in O=S(=O)(O)O 109.7
ΔH = 184.5 - 181.6 = 2.9 kcal/mol

CON1CCC(C)C1 + chloromethane (CCl) → CCC1CCN(OC)C1 + hydrogen chloride (Cl)
Broken: C-H in CON1CCC(C)C1 101.8, C-Cl in chloromethane (CCl) 83.6
Formed: C-C in CCC1CCN(OC)C1 89.9, H-Cl in hydrogen chloride (Cl) 103.0
ΔH = 185.4 - 192.9 = -7.5 kcal/mol